A distorted molecule, computed positions (Å) and forces (eV/Å, ±0.009). Atoms in the order of the SMILES, hydrogens last

## CC(=S)[S@](C)=O

Energy above the relaxed shape: 0.22 eV

C1: at (0.53, -1.48, 0.90); force (-2.21, -0.48, 0.20)
C2: at (0.08, -0.07, 0.98); force (0.18, 0.80, 0.09)
S3: at (-0.80, 0.66, 2.13); force (0.07, -0.24, -0.12)
S4: at (0.77, 0.99, -0.37); force (0.92, -1.29, 0.32)
C5: at (-0.80, 1.33, -1.09); force (0.08, -2.29, -2.85)
O6: at (1.52, 0.06, -1.28); force (-0.48, 0.73, 0.33)
H7: at (0.07, -2.07, 1.72); force (0.34, 0.39, -0.68)
H8: at (0.27, -1.86, -0.10); force (0.04, -0.03, 0.32)
H9: at (1.58, -1.53, 0.95); force (1.74, -0.05, 0.12)
H10: at (-1.42, 1.82, -0.43); force (-1.23, 1.11, 1.40)
H11: at (-1.26, 0.34, -1.45); force (0.64, 1.28, 0.62)
H12: at (-0.59, 1.91, -1.99); force (-0.09, 0.07, 0.25)